# Guests in C50 (errors not measured), calculated

guest  energy of entering the empty cage (kJ/mol)
Ar     11
He     -7
Ne     -7

* * *

# Guests in C80 (isomer 2) (errors not measured)

guest	energy of entering the empty cage (eV)
Ar	-0.40
Br2	-0.95
C2H2	-0.67
CH4	-0.53
CO	-0.50
CO2	-0.69
Cl2	-0.88
H2	-0.21
H2O	-0.47
H2S	-0.70
HCN	-0.65
HCl	-0.61
HF	-0.36
He	-0.07
N2	-0.46
NH3	-0.54
Ne	-0.12
SO2	-0.94

* * *

# H2S inside fullerenes (errors not measured)

cage,energy of entering the empty cage (kcal/mol)
C60,-12.6
C70,-16.5
C80 (isomer 2),-16.0
C80 (isomer 4),-15.4